# Geometry, computed (isolated molecules, Å, at the energy minimum)

## O=P(O)(O)OCC1CCC1, C5H11O4P

21
O=P(O)(O)OCC1CCC1 C5H11O4P
C 1.3476 0.4662 -1.4395
O -3.4253 -0.0382 0.2228
C 1.3625 -0.0005 0.0327
P -2.2932 0.4723 1.1960
H 0.3259 -1.8250 -0.5488
H 0.3399 1.5447 1.1239
H -2.8742 2.4144 1.8351
O -2.3973 2.0472 1.0863
H 2.9436 -0.9646 -1.8902
O -1.0016 0.1670 0.3677
C 1.8564 -0.9377 -1.8359
H 2.3232 0.2321 0.4963
H 1.9566 -2.1873 0.0588
H 0.3250 0.6242 -1.7779
H 1.9558 1.3283 -1.7035
H 1.4436 -1.3885 -2.7346
H -3.7927 -0.8679 0.5376
O -2.3593 -0.0524 2.5536
C 1.3485 -1.4595 -0.4732
H 0.3360 -0.0414 1.9279
C 0.2789 0.4666 0.9647

Rotational constants (GHz): 2.586, 0.582, 0.579

## C(#Cc1ccnc(Nc2nnon2)c1)c1ccccc1, C14H9N5O

29
C(#Cc1ccnc(Nc2nnon2)c1)c1ccccc1 C14H9N5O
C -0.1858 -0.7261 1.3771
C 0.4789 0.3603 0.7373
C 1.6885 2.3502 -0.5021
N -3.9970 -4.3328 -2.2399
C 1.4914 2.5294 -1.8762
C -1.0430 -1.5476 0.6440
H 3.7989 4.9450 0.0659
C -1.6632 -2.5971 1.3177
C 3.1533 4.2699 -0.4769
H -1.2123 -1.3724 -0.4056
N -2.5911 -2.7247 -1.5707
H 2.6753 3.0892 1.2545
N -2.5357 -3.4884 0.6985
C 2.1230 3.5716 -2.5398
H 0.6613 -0.3769 3.3326
H 1.9667 3.7035 -3.6007
H -0.5504 -2.3003 4.3434
H -2.9084 -4.2045 1.2999
C -2.9248 -3.5251 -0.5968
N -1.4926 -2.8619 2.6127
H 3.4461 5.2527 -2.3630
C 2.5252 3.2299 0.1940
C 0.0050 -0.9913 2.7361
C 2.9546 4.4428 -1.8431
C -0.6706 -2.0635 3.2947
C 1.0388 1.2767 0.1777
H 0.8441 1.8484 -2.4095
O -3.2808 -3.2376 -2.6467
N -3.7955 -4.5195 -1.0154

Rotational constants (GHz): 0.585, 0.137, 0.111

## O=[N+]([O-])[C@@H]1CC[C@H](B(O)O)CC1, C6H12BNO4

24
O=[N+]([O-])[C@@H]1CC[C@H](B(O)O)CC1 C6H12BNO4
H 0.3065 -2.5233 0.5038
H 0.9664 1.4128 1.5759
H 0.2760 2.4436 0.3522
H -1.6559 -1.2749 1.3915
H -3.4345 0.0558 -1.3123
C -0.9429 0.7009 0.8618
H -0.4302 -1.5198 -0.7445
C 0.4053 1.3962 0.6373
C 1.2305 0.6788 -0.4287
C 1.4359 -0.7701 -0.0176
C -0.7056 -0.7611 1.2578
N 2.2185 -1.4877 -1.0799
H -0.1766 -0.7993 2.2149
H 2.1966 1.1667 -0.5643
O -2.8467 -0.1526 -0.5825
H 2.0642 -0.8378 0.8683
O -2.0088 1.9410 -1.1700
O 3.2567 -2.0386 -0.7438
H -1.3519 2.6068 -0.9680
O 1.7612 -1.4846 -2.2127
H -1.4413 1.1992 1.7031
H 0.7121 0.6956 -1.3893
B -1.9509 0.8458 -0.3531
C 0.1156 -1.4935 0.2001

Rotational constants (GHz): 1.668, 0.549, 0.547

## C=C/C=C/C=C\c1ccco1, C10H10O

21
C=C/C=C/C=C\c1ccco1 C10H10O
H 0.0102 -0.8479 -0.2423
C -1.3174 1.5219 0.8189
H 0.3042 2.8701 0.7556
C -3.1115 0.2712 0.9663
H 2.9602 -0.4769 -0.9782
H 2.0036 1.5239 -0.1149
O -1.8025 0.2639 0.6001
H -2.2143 3.3512 1.5832
C 0.9524 -0.3312 -0.3608
C -2.3131 2.3132 1.3191
C 1.9758 -2.3881 -1.2573
C 0.0551 1.8421 0.5262
H -4.4547 1.7805 1.7643
C -3.4790 1.4967 1.4135
H 2.9671 -4.0866 -2.0369
H 3.9869 -2.5531 -1.8781
C 1.0344 1.0582 0.0222
H -3.6345 -0.6597 0.8507
C 3.0327 -3.0474 -1.7523
C 2.0146 -0.9977 -0.8602
H 1.0297 -2.9042 -1.1389

Rotational constants (GHz): 3.227, 0.453, 0.397

## C=C/C=C\C=C\c1ccco1, C10H10O

21
C=C/C=C\C=C\c1ccco1 C10H10O
C 0.7084 -0.5858 -1.7409
C 0.1341 -0.3089 -0.4462
H -1.6692 1.0706 3.8812
H -0.5577 -2.2697 -0.0932
H -2.6088 -1.4272 4.4574
H 2.6053 2.1625 -4.0300
C -1.0713 -1.0423 1.5805
C -2.0846 -1.1030 3.5767
C 2.2275 2.5213 -3.0816
H 0.1961 0.6934 -0.0441
C 1.3488 0.3006 -2.5357
H 1.7310 -0.0524 -3.4865
H 2.3876 3.5615 -2.8415
H 0.6107 -1.6055 -2.0958
C -1.7199 -1.8837 2.4379
C -1.6327 0.1506 3.3282
C 1.5820 1.7004 -2.2413
H 1.2168 2.0950 -1.3019
H -1.9085 -2.9293 2.2695
O -1.0138 0.2100 2.1199
C -0.4817 -1.2582 0.2874

Rotational constants (GHz): 3.580, 0.413, 0.370

## N#CN(C(=O)N(CC=O)c1nc(Cl)n[nH]1)c1nnon1, C7H4ClN9O3

24
N#CN(C(=O)N(CC=O)c1nc(Cl)n[nH]1)c1nnon1 C7H4ClN9O3
N -0.9573 -2.2711 1.2977
H 1.7481 1.2599 0.8230
N -1.2851 0.9191 -2.9425
C -0.2120 2.1166 0.9709
N -1.2479 -2.9436 2.4418
C -0.0206 -0.4421 -0.6585
C 1.9778 0.6740 -1.4350
C 0.0608 0.6920 -2.7902
N 0.0001 -1.1009 2.8801
N 0.6479 0.4778 -1.5425
O -1.2183 1.9887 0.3241
Cl -0.6945 -2.5847 4.9945
N 0.2873 -0.2719 0.6596
O -0.2394 1.0590 -4.8141
N 3.1126 0.8541 -1.2842
N -1.4699 1.1315 -4.1644
N 0.7185 0.7624 -3.9035
O -0.7456 -1.2880 -1.1136
C -0.6518 -2.1974 3.3441
C -0.2213 -1.1912 1.5844
H 0.0677 3.0777 1.4304
H 0.8813 0.8425 2.2864
H -1.3055 -2.5551 0.3980
C 0.7672 0.9907 1.2134

Rotational constants (GHz): 0.770, 0.161, 0.153